Calculated enthalpies of isomers (isolated molecules, 298.15 K):

C10H21NOS2 (±0.2 kcal/mol)

| isomer | ΔH relative to the lowest isomer listed (kcal/mol) |
| --- | --- |
| CO[C@@H]1CSC[C@H](SC)N(C(C)C)C1 | 0.0 |
| CO[C@@H]1CSC[C@@H](SC)N(C(C)C)C1 | 1.6 |

C15H29N3OS3 (±0.3 kcal/mol)

| isomer | ΔH relative to the lowest isomer listed (kcal/mol) |
| --- | --- |
| CN[C@@H]1C[C@@H]2CSCCCS[C@]2(O[C@H]2NCCC[C@@H]2CN)S1 | 0.0 |
| CN[C@@H]1C[C@@H]2CSCCCS[C@@]2(O[C@@H]2NCCC[C@H]2CN)S1 | 3.1 |
| CN[C@@H]1C[C@@H]2CSCCCS[C@]2(O[C@@H]2NCCC[C@H]2CN)S1 | 3.7 |
| CN[C@@H]1C[C@@H]2CSCCCS[C@]2(O[C@@H]2NCCC[C@@H]2CN)S1 | 4.5 |

C8H15NO (±0.5 kcal/mol)

| isomer | ΔH relative to the lowest isomer listed (kcal/mol) |
| --- | --- |
| O[C@@H]1CC[C@@H]2CNC[C@@H]2C1 | 0.0 |
| CC(=O)C/N=C/CC(C)C | 7.0 |
| OCC[C@@]12CCCN[C@@H]1C2 | 25.0 |
| CO[C@@H]1CCN(C2CC2)C1 | 37.9 |

C5H6OS (±0.3 kcal/mol)

| isomer | ΔH relative to the lowest isomer listed (kcal/mol) |
| --- | --- |
| O=C/C=C/C=C/S | 0.0 |
| C=CC(=S)CC=O | 4.4 |
| CS/C=C\C=C=O | 5.9 |
| CC#CCC(O)=S | 12.8 |
| O=C[C@@H]1C=C(S)C1 | 13.3 |
| CC(=O)CC#CS | 14.8 |
| CSC=C=CC=O | 17.2 |
| O=CCC=C=CS | 20.8 |
| CC#CC(=S)CO | 23.0 |
| C#CCC(=S)OC | 26.6 |
| C#CC[C@@H]1O[C@@H]1S | 42.6 |
| SCC#C[C@@H]1CO1 | 45.9 |

C9H15NO (±0.2 kcal/mol)

| isomer | ΔH relative to the lowest isomer listed (kcal/mol) |
| --- | --- |
| C=C(/C=C/CC(C)=O)N(C)C | 0.0 |
| C=C(/C=C\CC(C)=O)N(C)C | 0.8 |

C14H14N4O3S (±0.9 kcal/mol)

| isomer | ΔH relative to the lowest isomer listed (kcal/mol) |
| --- | --- |
| NC(=O)[C@@H]1OCSC[C@@H]1NC(=O)c1ncc2ccccc2n1 | 0.0 |
| CC(=O)c1csnc1[C@@H](C=O)NC(=O)Nc1cccnc1C | 12.6 |
| O=Cc1ccc(NS(=O)(=O)[C@@H]2CCc3ncccc3N2)cn1 | 27.7 |
| O=C(CS(=O)(=O)c1ccnnc1)c1cncc2c1NCCC2 | 53.9 |
| CN(CC=O)c1cn[nH]c1Sc1cccc2oc(CO)nc12 | 55.0 |
| O=S(=O)(Nc1ccccc1)[C@@H]1CCC[C@H]1C#Cc1nnon1 | 118.5 |

C18H24N2O2S (±0.3 kcal/mol)

| isomer | ΔH relative to the lowest isomer listed (kcal/mol) |
| --- | --- |
| C=CN(C[C@@]12CCCCC[C@@H]1C[C@@H]([N+](=O)[O-])S2)c1ccccc1 | 0.0 |
| C=CN(C[C@@]12CCCCC[C@@H]1C[C@H]([N+](=O)[O-])S2)c1ccccc1 | 1.2 |
| C=CN(C[C@@]12CCCCC[C@H]1C[C@H]([N+](=O)[O-])S2)c1ccccc1 | 1.8 |
| C=CN(C[C@@]12CCCCC[C@H]1C[C@@H]([N+](=O)[O-])S2)c1ccccc1 | 2.1 |

C8H15NO2 (±0.2 kcal/mol)

| isomer | ΔH relative to the lowest isomer listed (kcal/mol) |
| --- | --- |
| CC(=O)CC/C(=N/O)C(C)C | 0.0 |
| CC(=O)CC/C(=N\O)C(C)C | 0.1 |